# Computed geometry and vibrations (isolated molecules, Å, at the energy minimum)

## C#CCC(=O)c1cccc(O)c1, C10H8O2

Frequencies (harmonic, cm-1): 34, 61, 116, 157, 186, 235, 301, 329, 364, 400, 412, 445, 494, 542, 543, 592, 652, 658, 689, 707, 746, 803, 893, 906, 918, 953, 975, 993, 1016, 1075, 1106, 1180, 1185, 1204, 1262, 1308, 1323, 1355, 1358, 1472, 1489, 1539, 1649, 1653, 1746, 2179, 3055, 3122, 3183, 3194, 3210, 3218, 3464, 3841
Zero-point energy: 4.122 eV
Entropy at 298.15 K (vibrations below 60 cm^-1 counted as 60): 428.8 J/(mol K)
Rotational constants (GHz): 1.776, 0.599, 0.489

20
C#CCC(=O)c1cccc(O)c1 C10H8O2
C -3.497 -1.119 0.357
C -2.646 -1.257 -0.484
C -1.592 -1.436 -1.478
C -0.205 -1.479 -0.841
O 0.431 -2.511 -0.855
C 0.345 -0.235 -0.229
C -0.346 0.974 -0.246
C 0.234 2.101 0.329
C 1.488 2.030 0.916
C 2.174 0.816 0.931
O 3.401 0.803 1.522
C 1.608 -0.313 0.361
H -4.249 -1.001 1.097
H -1.633 -0.627 -2.210
H -1.724 -2.380 -2.002
H -1.331 1.044 -0.683
H -0.296 3.042 0.322
H 1.948 2.897 1.367
H 3.765 -0.083 1.466
H 2.124 -1.264 0.359

## C[C@@H](CC=O)C(=O)O, C5H8O3

Frequencies (harmonic, cm-1): 46, 85, 139, 167, 231, 253, 288, 331, 476, 584, 608, 698, 741, 769, 824, 894, 974, 1004, 1091, 1116, 1155, 1184, 1250, 1302, 1322, 1388, 1411, 1419, 1438, 1447, 1507, 1516, 1781, 1814, 2941, 3037, 3044, 3079, 3094, 3123, 3134, 3772
Zero-point energy: 3.501 eV
Entropy at 298.15 K (vibrations below 60 cm^-1 counted as 60): 383.7 J/(mol K)
Rotational constants (GHz): 2.676, 1.765, 1.355

16
C[C@@H](CC=O)C(=O)O C5H8O3
C -0.673 1.649 -0.356
C -0.427 0.176 -0.028
C 0.444 -0.492 -1.075
C 0.600 -1.971 -0.856
O 0.036 -2.582 0.018
C 0.238 0.081 1.323
O 1.422 -0.028 1.510
O -0.651 0.195 2.327
H 0.270 2.194 -0.402
H -1.305 2.115 0.396
H -1.166 1.739 -1.323
H -1.381 -0.344 0.045
H 0.023 -0.346 -2.074
H 1.442 -0.047 -1.091
H 1.270 -2.492 -1.561
H -0.142 0.152 3.147

## C/C(=C/C=O)OC(F)(F)F, C5H5F3O2

Frequencies (harmonic, cm-1): 34, 84, 120, 156, 204, 215, 251, 334, 396, 441, 477, 543, 553, 600, 632, 719, 831, 868, 998, 1016, 1038, 1071, 1136, 1204, 1218, 1255, 1310, 1334, 1424, 1430, 1487, 1498, 1715, 1740, 3001, 3058, 3130, 3161, 3215
Zero-point energy: 2.721 eV
Entropy at 298.15 K (vibrations below 60 cm^-1 counted as 60): 408.6 J/(mol K)
Rotational constants (GHz): 2.360, 0.797, 0.668

15
C/C(=C/C=O)OC(F)(F)F C5H5F3O2
C -0.226 -1.377 1.011
C -0.369 -0.203 0.106
C -1.320 -0.061 -0.825
C -1.446 1.101 -1.711
O -2.342 1.198 -2.523
O 0.484 0.882 0.297
C 1.790 0.657 0.554
F 2.000 0.216 1.794
F 2.425 1.803 0.413
F 2.320 -0.235 -0.280
H -0.288 -1.065 2.052
H 0.731 -1.876 0.868
H -1.022 -2.084 0.798
H -2.052 -0.845 -0.945
H -0.686 1.888 -1.610